**Reaction enthalpies from bond strengths (computed, isolated molecules, 298.15 K, bond dissociation enthalpies in kcal/mol, ±0.6 kcal/mol)**

O=CC1NC1c1ccc(C(F)(F)F)cc1 + hydrogen fluoride (F) → O=CF + FC(F)(F)c1ccc(C2CN2)cc1; broken C-C in O=CC1NC1c1ccc(C(F)(F)F)cc1 92.2, F-H in hydrogen fluoride (F) 136.3; formed C-F in O=CF 120.5, C-H in FC(F)(F)c1ccc(C2CN2)cc1 105.4; ΔH 228.5 - 225.9 = 2.6 kcal/mol

O=[N+]([O-])c1ccc(C2NC2CCl)cc1 + water (O) → O=[N+]([O-])c1ccc(O)cc1 + ClCC1CN1; broken C-C in O=[N+]([O-])c1ccc(C2NC2CCl)cc1 111.1, O-H in water (O) 118.6; formed C-O in O=[N+]([O-])c1ccc(O)cc1 112.9, C-H in ClCC1CN1 104.8; ΔH 229.7 - 217.7 = 12.0 kcal/mol

OCC1NC1c1ccco1 + hydrogen sulfide (S) → SC1NC1c1ccco1 + methanol (CO); broken C-C in OCC1NC1c1ccco1 95.2, S-H in hydrogen sulfide (S) 90.9; formed C-S in SC1NC1c1ccco1 79.8, C-H in methanol (CO) 96.0; ΔH 186.1 - 175.8 = 10.3 kcal/mol

OCCC1NC1C(F)(F)F + ammonia (N) → NCO + CC1NC1C(F)(F)F; broken C-C in OCCC1NC1C(F)(F)F 86.3, N-H in ammonia (N) 107.2; formed C-N in NCO 88.1, C-H in CC1NC1C(F)(F)F 99.7; ΔH 193.5 - 187.8 = 5.7 kcal/mol